## Bonds broken and formed, calculated (gas phase, 298.15 K, bond dissociation enthalpies in kJ/mol, machine-learned potential, ±2 kJ/mol)

CC(=O)OCNCO + hydrogen chloride, Cl -> acetyl chloride, CC(=O)Cl + OCNCO
Broken: C-O in CC(=O)OCNCO 415.9, Cl-H in hydrogen chloride, Cl 431.1
Formed: C-Cl in acetyl chloride, CC(=O)Cl 352.4, O-H in OCNCO 443.2
ΔH = 847.0 - 795.6 = 51.4 kJ/mol

Cc1ccc(C)cc1 + chloromethane, CCl -> CCc1ccc(C)cc1 + hydrogen chloride, Cl
Broken: C-H in Cc1ccc(C)cc1 373.4, C-Cl in chloromethane, CCl 349.7
Formed: C-C in CCc1ccc(C)cc1 323.0, H-Cl in hydrogen chloride, Cl 431.1
ΔH = 723.1 - 754.1 = -31.0 kJ/mol

ONc1ccco1 + chloromethane, CCl -> methane, C + ONc1occc1Cl
Broken: H-C in ONc1ccco1 503.4, C-Cl in chloromethane, CCl 349.7
Formed: H-C in methane, C 438.0, C-Cl in ONc1occc1Cl 425.4
ΔH = 853.1 - 863.4 = -10.3 kJ/mol

O=CC1([N+](=O)[O-])CC1 + water, O -> O=[N+]([O-])C1(O)CC1 + formaldehyde, C=O
Broken: C-C in O=CC1([N+](=O)[O-])CC1 401.1, O-H in water, O 496.4
Formed: C-O in O=[N+]([O-])C1(O)CC1 455.6, C-H in formaldehyde, C=O 368.5
ΔH = 897.5 - 824.1 = 73.4 kJ/mol